Heats of reaction, calculated (gas phase, 298.15 K, from a machine-learned potential, ±0.6 kcal/mol)

reaction	heat of reaction (kcal/mol)
CN(C)c1ccc(N)cc1 + chlorine, ClCl ⇌ CN(CCl)c1ccc(N)cc1 + hydrogen chloride, Cl	-34.1
CC(C)CCCCC(=O)O ⇌ CCCCC(C)C + carbon dioxide, O=C=O	-6.2
CC(=O)Nc1cccc2cccc(P(C)C)c12 + nitric acid, O[N+](=O)[O-] ⇌ CC(=O)Nc1cccc2ccc([N+](=O)[O-])c(P(C)C)c12 + water, O	-24.0
C#Cc1cncc(Cl)c1 + methane, C ⇌ acetylene, C#C + Cc1cncc(Cl)c1	6.7